**Calculated enthalpies of isomers (isolated molecules, 298.15 K, from a machine-learned potential, ±0.3 kcal/mol)**

C16H27NO5:

isomer                                                          enthalpy above the lowest of these (kcal/mol)
CO[C@@H]1OC[C@@H](N[C@@H]2CCOC[C@@H]3CCC[C@H]32)C[C@H]1C(=O)O   0.0
CO[C@@H]1OC[C@@H](N[C@H]2CCOC[C@@H]3CCC[C@@H]32)C[C@H]1C(=O)O   1.1
CO[C@@H]1OC[C@@H](N[C@@H]2CCOC[C@H]3CCC[C@@H]32)C[C@@H]1C(=O)O  5.0
CO[C@@H]1OC[C@@H](N[C@@H]2CCOC[C@H]3CCC[C@H]32)C[C@@H]1C(=O)O   5.5

C7H11ClO2:

isomer                      enthalpy above the lowest of these (kcal/mol)
CO[C@@H]1CC[C@@H](CCl)C1=O  0.0
CO[C@@H]1CC[C@H](CCl)C1=O   0.0